Isomers of C11H22N2O2 (calculated, gas phase, 298.15 K, from a machine-learned potential, ±0.2 kcal/mol):

{"isomer": "CC(=O)NC[C@@H]1CCCCN[C@@H]1CCO", "delta_h_relative_to_the_lowest_isomer_listed_kcal_per_mol": 0.0}
{"isomer": "CC(=O)NC[C@@H]1CCCCN[C@H]1CCO", "delta_h_relative_to_the_lowest_isomer_listed_kcal_per_mol": 0.3}